# Deprotonation enthalpies (calculated, gas phase, 298.15 K, ±0.5 kcal/mol)

## NS(=O)(=O)c1cncs1

| ion formed | atom | deprotonation enthalpy (kcal/mol) |
| --- | --- | --- |
| [NH-]S(=O)(=O)c1cncs1 | N | 334.7 |

## CC(C)CN(C)C(=O)C[N+](=O)[O-]

| ion formed | atom | deprotonation enthalpy (kcal/mol) |
| --- | --- | --- |
| CC(C)CN(C)C(=O)[CH-][N+](=O)[O-] | C | 338.3 |

## O=[N+]([O-])c1cocc1CO

| ion formed | atom | deprotonation enthalpy (kcal/mol) |
| --- | --- | --- |
| O=[N+]([O-])c1cocc1C[O-] | O | 363.5 |

## Cc1ccc(CC(=O)N(C)CN)cc1

| ion formed | atom | deprotonation enthalpy (kcal/mol) |
| --- | --- | --- |
| Cc1ccc([CH-]C(=O)N(C)CN)cc1 | C | 356.9 |
| Cc1ccc(CC(=O)N(C)C[NH-])cc1 | N | 377.7 |

## O=C(O)c1cc2c(s1)CCC2

| ion formed | atom | deprotonation enthalpy (kcal/mol) |
| --- | --- | --- |
| O=C([O-])c1cc2c(s1)CCC2 | O | 338.9 |

## COc1cccc(NC(=O)CS(C)(=O)=O)c1

| ion formed | atom | deprotonation enthalpy (kcal/mol) |
| --- | --- | --- |
| COc1cccc(NC(=O)[CH-]S(C)(=O)=O)c1 | C | 336.4 |
| COc1cccc([N-]C(=O)CS(C)(=O)=O)c1 | N | 336.7 |
| [CH2-]S(=O)(=O)CC(=O)Nc1cccc(OC)c1 | C | 352.6 |

## C[Si](C)(C)C1C=CNC=C1

| ion formed | atom | deprotonation enthalpy (kcal/mol) |
| --- | --- | --- |
| C[Si](C)(C)C1C=C[N-]C=C1 | N | 363.1 |